Computed proton affinities of C#Cc1cccc(S(=O)(=O)NCC2CC2)c1 (isolated molecules, 298.15 K, ±3 kJ/mol):

ion formed	atom	proton affinity (kJ/mol)
C#Cc1cccc(S(=O)(=[OH+])NCC2CC2)c1	O	836